# Electron affinities of radicals, computed (gas phase, 298.15 K, machine-learned potential, ±1.9 kJ/mol)

radical: anion; electron affinity (kJ/mol)
[NH]C(=O)CS(=O)(=O)NCF: [NH-]C(=O)CS(=O)(=O)NCF; 376
NC(=O)[CH]S(=O)(=O)NCF: NC(=O)[CH-]S(=O)(=O)NCF; 297
NC(=O)CS(=O)(=O)[N]CF: NC(=O)CS(=O)(=O)[N-]CF; 387
C[C](CS)S(C)(=O)=O: C[C-](CS)S(C)(=O)=O; 205
CC(C[S])S(C)(=O)=O: CC(C[S-])S(C)(=O)=O; 257
[CH2]S(=O)(=O)C(C)CS: [CH2-]S(=O)(=O)C(C)CS; 239
[S]C1CO1: [S-]C1CO1; 232